Computed proton affinities of CC(C)CSCN(C)C (isolated molecules, 298.15 K, ±2 kJ/mol)

{"ion_formed": "CC(C)CSC[NH+](C)C", "atom": "N", "proton_affinity_kj_per_mol": 954.6}